Calculated isomers of C12H15BO2S (isolated molecules, 298.15 K, machine-learned potential, ±0.3 kcal/mol)

isomer,ΔH relative to the lowest isomer listed (kcal/mol)
C=C[C@H](S/C=C/B(O)O)c1ccc(C)cc1,0.2
C=C[C@H](S/C=C\B(O)O)c1ccc(C)cc1,0.0